Reaction thermochemistry (calculated, gas phase, 298.15 K, ±3 kJ/mol):

reaction,type,reaction enthalpy (kJ/mol),Gibbs energy of reaction (kJ/mol)
CCc1nccnn1 + O[N+](=O)[O-] → CCc1ncc([N+](=O)[O-])nn1 + O,nitration of the aromatic ring with nitric acid,-99.7,-94.7
CCc1ncnc(C(C)(C)CCO)n1 + C → CCO + CCc1ncnc(C(C)(C)C)n1,exchange of groups with methane,12.9,-0.6
CCc1ncnc(N)n1 + ClCl → Nc1ncnc(CCCl)n1 + Cl,chlorination of a saturated carbon,-119.4,-115.4